Reaction enthalpies from bond strengths, computed (isolated molecules, 298.15 K, bond dissociation enthalpies in kcal/mol, ±0.6 kcal/mol):

NCNS(=O)(=O)c1cccc(O)c1 + O (water) → O=S(=O)(O)c1cccc(O)c1 + NCN: ΔH 3.2 kcal/mol
  broken: S-N in NCNS(=O)(=O)c1cccc(O)c1 73.2, O-H in O (water) 118.6
  formed: S-O in O=S(=O)(O)c1cccc(O)c1 88.8, N-H in NCN 99.8